Reaction enthalpies from bond strengths (computed, gas phase, 298.15 K, bond dissociation enthalpies in kJ/mol, from a machine-learned potential, ±2 kJ/mol)

CSC1CCCS1 + CCl (chloromethane) → C (methane) + CSC1CC(Cl)CS1; broken H-C in CSC1CCCS1 408.8, C-Cl in CCl (chloromethane) 349.7; formed H-C in C (methane) 438.0, C-Cl in CSC1CC(Cl)CS1 344.6; ΔH 758.5 - 782.6 = -24.1 kJ/mol